One bond to hydrogen stretched or pressed, computed positions (Å) and forces (eV/Å, ±0.009). Atoms in the order of the SMILES, hydrogens last

molecule                             bond     relaxed length (Å)  length (Å)  force on H, away from its neighbour (eV/Å)  energy above the relaxed shape (eV)
C[Si](C)(C)/C(=C/CO)C1CC1            C10–H26  1.08                1.29        -4.17                                       0.55
C#CC/C=C/C=C\C=C\S(C)(=O)=O          C5–H18   1.08                1.19        -2.79                                       0.17
CC(=O)[C@@H]1CC[C@H]1C(F)(F)F        C6–H19   1.09                1.00        3.83                                        0.15
OC/C=C/C=C/[C@@H]1CO1                C2–H11   1.09                1.31        -3.90                                       0.52
C=C[C@@H](C=O)C[C@H](C=C)[C@@H]1CO1  C8–H21   1.09                1.30        -4.08                                       0.54
C=C/C=C(/CC(C)=O)C(=O)O              O11–H21  0.96                1.16        -5.12                                       0.62

# C[Si](C)(C)/C(=C/CO)C1CC1

atom x y z Fx Fy Fz
C1 2.25 1.45 0.35 -0.01 0.00 0.01
Si2 0.43 1.43 -0.05 0.04 -0.01 0.03
C3 0.15 2.31 -1.67 0.00 0.01 -0.01
C4 -0.49 2.31 1.32 0.01 0.00 0.00
C5 -0.24 -0.32 -0.16 -0.04 -0.02 -0.02
C6 -0.63 -0.82 -1.34 -0.01 -0.01 -0.02
C7 -1.30 -2.14 -1.61 0.01 0.03 0.00
O8 -2.35 -1.99 -2.56 0.01 -0.01 0.01
C9 -0.38 -1.08 1.13 0.14 0.04 -0.05
C10 0.85 -1.45 1.92 3.27 0.69 -1.65
C11 0.02 -2.52 1.27 0.14 0.03 -0.05
H12 2.83 0.89 -0.40 0.00 0.00 0.01
H13 2.46 1.02 1.33 -0.01 0.02 -0.02
H14 2.62 2.47 0.35 0.02 0.03 -0.01
H15 -0.90 2.33 -1.95 -0.01 0.00 0.00
H16 0.50 3.35 -1.60 0.00 -0.02 0.01
H17 0.71 1.84 -2.49 0.00 0.01 0.00
H18 -0.10 3.32 1.46 -0.01 0.00 0.00
H19 -1.56 2.38 1.11 -0.01 0.00 -0.01
H20 -0.37 1.78 2.27 0.00 0.00 0.00
H21 -0.50 -0.23 -2.24 0.00 0.00 0.00
H22 -0.60 -2.84 -2.06 0.00 0.00 0.00
H23 -1.67 -2.59 -0.68 -0.01 -0.01 0.00
H24 -2.98 -1.37 -2.19 0.00 0.00 0.00
H25 -1.22 -0.77 1.74 0.00 0.03 0.03
H26 2.00 -1.20 1.38 -3.69 -0.83 1.75
H27 0.81 -1.36 2.99 0.17 0.05 -0.03
H28 0.44 -3.01 0.40 -0.02 0.00 -0.01
H29 -0.59 -3.16 1.90 0.01 -0.02 0.03

# C#CC/C=C/C=C\C=C\S(C)(=O)=O

atom x y z Fx Fy Fz
C1 2.46 2.04 2.45 0.05 -0.01 -0.01
C2 1.35 2.28 2.86 -0.06 0.03 0.03
C3 0.00 2.56 3.33 0.05 0.02 0.01
C4 -1.08 1.97 2.48 0.13 -0.05 -0.07
C5 -0.88 1.23 1.38 2.35 -0.45 -0.72
C6 -1.98 0.69 0.61 0.11 -0.03 -0.05
C7 -1.87 -0.08 -0.50 -0.01 0.01 0.01
C8 -0.61 -0.49 -1.09 0.04 0.01 -0.01
C9 -0.54 -1.24 -2.20 0.03 0.00 0.00
S10 1.03 -1.64 -2.88 -0.02 -0.01 0.02
C11 1.15 -3.38 -2.61 0.01 -0.01 -0.02
O12 0.96 -1.43 -4.30 0.00 0.01 0.00
O13 2.04 -1.00 -2.10 0.00 0.00 -0.01
H14 3.43 1.83 2.09 0.00 0.00 0.00
H15 -0.11 2.20 4.36 0.00 0.00 0.00
H16 -0.14 3.65 3.39 0.00 -0.01 0.00
H17 -2.10 2.17 2.81 0.00 -0.01 -0.02
H18 0.24 1.01 1.04 -2.61 0.52 0.84
H19 -2.98 0.92 0.96 0.00 0.01 0.01
H20 -2.77 -0.41 -0.99 -0.01 0.00 -0.01
H21 0.32 -0.18 -0.64 -0.03 -0.02 -0.02
H22 -1.39 -1.59 -2.76 -0.02 -0.01 -0.01
H23 1.15 -3.58 -1.54 0.01 0.00 0.01
H24 2.10 -3.68 -3.06 -0.01 0.01 0.01
H25 0.33 -3.88 -3.11 0.00 0.00 0.00

# CC(=O)[C@@H]1CC[C@H]1C(F)(F)F

atom x y z Fx Fy Fz
C1 -0.34 -0.15 -2.63 0.00 0.03 -0.01
C2 -0.87 0.51 -1.38 0.02 -0.03 0.01
O3 -1.45 1.57 -1.40 -0.01 0.02 -0.01
C4 -0.60 -0.20 -0.07 0.00 0.01 -0.04
C5 -1.48 0.16 1.14 -0.01 -0.04 -0.04
C6 -0.21 0.19 2.02 -0.27 -2.71 -2.43
C7 0.62 0.34 0.74 -0.04 -0.04 -0.01
C8 1.91 -0.41 0.63 0.02 -0.02 -0.03
F9 2.82 0.07 1.49 0.00 0.01 0.01
F10 2.44 -0.32 -0.60 0.00 0.00 0.01
F11 1.77 -1.71 0.90 -0.01 0.01 0.00
H12 -0.53 0.48 -3.49 0.00 -0.01 0.01
H13 -0.83 -1.11 -2.76 0.00 -0.01 0.00
H14 0.73 -0.34 -2.52 0.00 -0.01 0.00
H15 -0.50 -1.27 -0.22 0.00 -0.01 0.00
H16 -2.26 -0.55 1.40 0.01 0.01 -0.01
H17 -1.90 1.15 1.00 0.00 0.00 0.01
H18 -0.02 -0.77 2.50 -0.01 -0.04 -0.06
H19 -0.13 0.92 2.70 0.30 2.81 2.58
H20 0.81 1.39 0.50 0.00 0.01 0.00

# OC/C=C/C=C/[C@@H]1CO1

atom x y z Fx Fy Fz
O1 -0.89 4.33 -0.20 -0.27 -0.10 0.07
C2 -1.44 3.17 0.41 -3.21 0.48 -0.27
C3 -1.05 1.92 -0.31 -0.22 0.13 -0.07
C4 -0.37 0.92 0.27 -0.01 -0.01 0.02
C5 0.02 -0.30 -0.42 0.00 0.01 -0.01
C6 0.68 -1.30 0.17 0.00 0.00 0.02
C7 1.05 -2.54 -0.53 0.00 -0.01 0.00
C8 1.17 -3.81 0.19 0.00 0.00 -0.01
O9 2.34 -3.08 -0.19 0.00 0.00 0.00
H10 0.06 4.21 -0.24 0.02 -0.05 0.01
H11 -2.74 3.34 0.36 3.86 -0.53 0.18
H12 -1.16 3.10 1.46 -0.20 0.06 0.00
H13 -1.32 1.85 -1.36 0.02 0.01 0.02
H14 -0.10 1.00 1.32 0.00 0.00 0.04
H15 -0.24 -0.38 -1.47 0.00 0.01 0.00
H16 0.96 -1.24 1.22 0.00 0.00 0.00
H17 0.83 -2.58 -1.59 0.00 0.01 0.00
H18 1.02 -4.74 -0.35 0.00 0.00 0.00
H19 0.97 -3.83 1.25 0.00 0.00 0.01

# C=C[C@@H](C=O)C[C@H](C=C)[C@@H]1CO1

atom x y z Fx Fy Fz
C1 1.86 0.71 3.28 0.03 0.02 0.03
C2 0.97 -0.10 2.71 -0.03 -0.03 0.00
C3 0.87 -0.34 1.22 0.01 -0.01 -0.01
C4 1.36 -1.75 0.97 -0.03 0.01 0.01
O5 0.66 -2.67 0.63 0.01 0.00 0.00
C6 -0.54 -0.10 0.70 0.01 0.02 -0.01
C7 -0.69 -0.23 -0.82 -0.07 0.22 0.10
C8 0.23 0.71 -1.54 -0.57 3.48 0.54
C9 1.22 0.33 -2.33 0.01 0.30 0.00
C10 -2.14 0.00 -1.17 -0.03 0.01 0.01
C11 -2.57 0.62 -2.42 0.01 0.02 -0.06
O12 -2.58 1.36 -1.19 -0.04 -0.03 0.02
H13 1.89 0.84 4.35 0.00 0.00 -0.02
H14 2.57 1.26 2.69 0.00 0.00 0.00
H15 0.26 -0.65 3.32 0.01 0.01 -0.01
H16 1.58 0.33 0.72 0.00 0.00 0.00
H17 2.44 -1.90 1.16 0.00 0.00 0.00
H18 -0.86 0.90 1.00 0.00 -0.02 -0.01
H19 -1.22 -0.81 1.18 0.00 -0.01 0.00
H20 -0.44 -1.26 -1.11 0.04 0.04 -0.03
H21 0.01 1.98 -1.34 0.66 -3.98 -0.62
H22 1.87 1.05 -2.82 0.00 -0.03 0.00
H23 1.42 -0.72 -2.52 -0.04 -0.03 0.03
H24 -2.83 -0.68 -0.68 0.01 0.01 0.00
H25 -3.55 0.39 -2.82 0.00 0.00 0.00
H26 -1.83 0.94 -3.14 -0.01 0.00 0.03

# C=C/C=C(/CC(C)=O)C(=O)O

atom x y z Fx Fy Fz
C1 3.02 -1.27 2.22 -0.02 -0.01 -0.04
C2 2.07 -0.38 1.89 0.03 -0.01 0.05
C3 1.34 -0.50 0.64 -0.02 0.03 -0.03
C4 0.37 0.29 0.15 0.01 -0.05 -0.05
C5 -0.27 0.00 -1.17 0.02 -0.02 -0.01
C6 -1.74 -0.38 -1.04 -0.04 -0.02 0.06
C7 -2.54 -0.35 -2.32 -0.02 0.00 0.02
O8 -2.23 -0.69 0.02 0.02 0.01 -0.06
C9 -0.12 1.48 0.89 -0.25 0.42 0.08
O10 0.15 1.81 2.01 0.09 -0.05 0.14
O11 -0.95 2.22 0.11 -1.49 3.63 2.62
H12 3.26 -2.10 1.57 0.00 0.02 0.01
H13 3.56 -1.19 3.15 0.01 0.01 0.02
H14 1.83 0.44 2.55 0.00 0.00 -0.01
H15 1.63 -1.35 0.03 -0.01 0.00 0.00
H16 0.24 -0.84 -1.65 -0.01 0.01 0.00
H17 -0.20 0.85 -1.85 0.00 0.00 0.00
H18 -3.49 -0.85 -2.17 0.01 0.01 0.00
H19 -2.71 0.69 -2.59 0.00 0.00 0.00
H20 -1.99 -0.81 -3.13 0.02 -0.02 -0.02
H21 -1.30 3.10 0.78 1.67 -3.97 -2.77